## Deprotonation enthalpies of COCC(CC(C)C)C(=O)O (calculated, gas phase, 298.15 K, from a machine-learned potential, ±2 kJ/mol)

{"ion_formed": "COCC(CC(C)C)C(=O)[O-]", "atom": "O", "deprotonation_enthalpy_kj_per_mol": 1424}
{"ion_formed": "COC[C-](CC(C)C)C(=O)O", "atom": "C", "deprotonation_enthalpy_kj_per_mol": 1510}